Enthalpies of isomers (computed, gas phase, 298.15 K):

C16H31NOS (±0.3 kcal/mol)

isomer	relative enthalpy (kcal/mol)
CC[C@H]1CCC[C@@H](SC2(NO)CCCCCC2)CC1	0.0
CC[C@H]1CCC[C@H](SC2(NO)CCCCCC2)CC1	1.6

C9H15F (±0.2 kcal/mol)

isomer	relative enthalpy (kcal/mol)
F[C@H]1CCCC[C@H]1C1CC1	0.0
F[C@H]1CCCC[C@@H]1C1CC1	0.3

C13H22S (±0.2 kcal/mol)

isomer	relative enthalpy (kcal/mol)
C1CC[C@H]2[C@H](C1)CC[C@H]1CCCS[C@@H]12	0.0
C1CC[C@H]2[C@H](C1)CC[C@@H]1CCCS[C@@H]12	4.6
C1CC[C@H]2[C@@H](C1)CC[C@H]1CCCS[C@H]12	7.2
C1CC[C@H]2[C@@H](C1)CC[C@H]1CCCS[C@@H]12	2.6

C9H8ClNO (±0.5 kcal/mol)

isomer	relative enthalpy (kcal/mol)
OCc1cccc2cc(Cl)[nH]c12	2.0
COc1cccc2cc(Cl)[nH]c12	10.8
OCc1c[nH]c2cc(Cl)ccc12	2.4
OCc1cc2cccc(Cl)c2[nH]1	0.0
COc1c[nH]c2cc(Cl)ccc12	13.4
COc1ccc2c(Cl)c[nH]c2c1	11.9
Clc1ccc(C2=NCCO2)cc1	8.5
O=C1NC[C@H]1c1ccc(Cl)cc1	9.4
ClCc1ccc(-c2ccco2)[nH]1	17.5
O=C1C[C@H](c2ccc(Cl)cc2)N1	7.5
COc1cc2cccc(Cl)c2[nH]1	7.3
N#Cc1ccc([C@H](Cl)CO)cc1	8.6

C18H29N3OS (±0.3 kcal/mol)

isomer	relative enthalpy (kcal/mol)
CC(C)[C@H]1CCC[C@]2(/N=N/c3cnoc3)CCCCC[C@]2(S)C1	0.0
CC(C)[C@H]1CCC[C@@]2(/N=N/c3cnoc3)CCCCC[C@]2(S)C1	0.7

C16H27NO4 (±0.9 kcal/mol)

isomer	relative enthalpy (kcal/mol)
CO[C@H]1CCCO[C@H](CC(=O)C2CCCC2)[C@@H]1NC(C)=O	21.2
COC(=O)[C@H]1CCCC[C@H](C(=O)N[C@H]2CCCOC2)CC1	9.7
CC(C)(C)N1CCC[C@]1(O)C(=O)C[C@@H]1CCC[C@H]1C(=O)O	0.0

C7H10F3NO (±0.2 kcal/mol)

isomer	relative enthalpy (kcal/mol)
CC(=O)NC/C=C/CC(F)(F)F	0.0
CC(=O)NC/C=C\CC(F)(F)F	0.3

C13H20BrCl2NO2 (±0.3 kcal/mol)

isomer	relative enthalpy (kcal/mol)
CN[C@]12C[C@H](Br)C[C@H](Cl)[C@H]1CCC[C@@H](Cl)[C@@H]2C(=O)O	5.0
CN[C@]12C[C@H](Br)C[C@@H](Cl)[C@@H]1CCC[C@H](Cl)[C@@H]2C(=O)O	2.8
CN[C@]12C[C@H](Br)C[C@@H](Cl)[C@H]1CCC[C@@H](Cl)[C@H]2C(=O)O	0.0
CN[C@]12C[C@H](Br)C[C@H](Cl)[C@@H]1CCC[C@@H](Cl)[C@H]2C(=O)O	1.6